Bond dissociation enthalpies of c1ncc2oncc2n1, computed (isolated molecules, 298.15 K, ±0.02 eV)

| bond | radicals formed | bond dissociation enthalpy (eV) |
| --- | --- | --- |
| C-H | [c]1ncc2oncc2n1 + [H] | 4.790 |
| C-H | [c]1ncnc2cnoc12 + [H] | 4.652 |
| C-H | [c]1noc2cncnc12 + [H] | 5.111 |